## Electron affinities of radicals (computed, gas phase, 298.15 K, machine-learned potential, ±0.5 kcal/mol)

radical: anion | electron affinity (kcal/mol)
CS[CH]C(=O)NCC1CO1: CS[CH-]C(=O)NCC1CO1 | 43.3
C=CO[C](C=C)S(C)(=O)=O: C=CO[C-](C=C)S(C)(=O)=O | 48.3
[CH2]C(=O)Oc1coc(N(C)C)n1: [CH2-]C(=O)Oc1coc(N(C)C)n1 | 48.5
N#C[CH]C1CCC(C(F)F)C1=O: N#C[CH-]C1CCC(C(F)F)C1=O | 49.5
COCCNC(=O)[CH]B(O)O: COCCNC(=O)[CH-]B(O)O | 51.4
N#CC[C]1CCC(C(F)F)C1=O: N#CC[C-]1CCC(C(F)F)C1=O | 59.3
[CH2]S(=O)(=O)C(C=C)OC=C: C=COC(C=C)S([CH2-])(=O)=O | 59.4
N#CCC1CC[C](C(F)F)C1=O: N#CCC1CC[C-](C(F)F)C1=O | 67.4
CSCC(=O)[N]CC1CO1: CSCC(=O)[N-]CC1CO1 | 70.2
COCC[N]C(=O)CB(O)O: COCC[N-]C(=O)CB(O)O | 74.0
[C]#CCOc1cccc(Cl)c1: [C-]#CCOc1cccc(Cl)c1 | 80.8
COCCNC(=O)CB([O])O: COCCNC(=O)CB([O-])O | 87.1